# Vibrations, computed (gas phase, harmonic)

## COc1ccc(CC#Cc2ccncc2)cc1, C15H13NO

Frequencies (harmonic, cm-1): 6, 11, 26, 72, 88, 107, 150, 206, 243, 254, 290, 327, 336, 382, 386, 422, 424, 499, 519, 522, 552, 580, 644, 679, 709, 740, 749, 760, 824, 832, 836, 844, 885, 928, 968, 976, 982, 1002, 1004, 1011, 1032, 1083, 1090, 1102, 1128, 1183, 1197, 1212, 1215, 1236, 1238, 1244, 1284, 1288, 1323, 1337, 1352, 1365, 1441, 1455, 1473, 1480, 1506, 1518, 1529, 1556, 1588, 1631, 1642, 1666, 2302, 3022, 3030, 3072, 3090, 3158, 3173, 3174, 3176, 3183, 3206, 3208, 3211, 3220
Zero-point energy: 150.7 kcal/mol
Entropy at 298.15 K (vibrations below 60 cm^-1 counted as 60): 516.8 J/(mol K)
Rotational constants (GHz): 1.149, 0.160, 0.145

## CP(C)C#CCCC(=O)O, C7H11O2P

Frequencies (harmonic, cm-1): 4, 35, 52, 71, 99, 135, 185, 196, 214, 261, 274, 369, 402, 419, 501, 523, 562, 651, 655, 689, 725, 785, 832, 895, 903, 927, 972, 1042, 1043, 1089, 1163, 1196, 1283, 1315, 1318, 1330, 1355, 1433, 1464, 1468, 1469, 1475, 1482, 1483, 1818, 2236, 3034, 3036, 3060, 3070, 3096, 3117, 3125, 3126, 3137, 3137, 3772
Zero-point energy: 105.1 kcal/mol
Entropy at 298.15 K (vibrations below 60 cm^-1 counted as 60): 474.3 J/(mol K)
Rotational constants (GHz): 3.497, 0.312, 0.310